Calculated geometry (gas phase, Å, at the energy minimum):

**CC(=O)NNC(=O)NCC#N, C5H8N4O2**

Rotational constants (GHz): 1.939, 0.559, 0.487

19
CC(=O)NNC(=O)NCC#N C5H8N4O2
H 0.413 2.161 -0.025
C -2.019 -1.887 0.098
O -0.814 -1.011 2.436
O 2.434 -0.201 0.277
C 1.901 0.751 -0.243
C 2.483 1.516 -1.400
H -0.884 -0.229 -0.617
H -2.154 -2.277 1.105
H 1.759 2.173 -1.877
N 0.668 1.212 0.192
H -1.584 -2.674 -0.517
N -1.149 -0.747 0.200
C -0.611 -0.410 1.403
N -4.337 -1.226 -0.942
C -3.326 -1.522 -0.467
H 2.868 0.807 -2.126
N 0.169 0.751 1.402
H 0.863 0.701 2.135
H 3.318 2.112 -1.035

**CO/C(O)=C\C(=O)Cc1ccc(C(F)(F)F)cc1, C12H11F3O3**

Rotational constants (GHz): 0.717, 0.222, 0.196

29
CO/C(O)=C\C(=O)Cc1ccc(C(F)(F)F)cc1 C12H11F3O3
C 0.127 -1.679 -0.725
C 0.087 -1.337 -2.071
C -0.780 -0.341 -2.504
C -1.612 0.305 -1.595
H -2.203 0.466 0.457
C 0.770 -1.626 2.150
C -0.865 0.016 -3.956
C 1.669 -0.498 2.362
O 2.350 1.776 2.328
H -1.159 -2.371 1.804
H -1.156 -0.655 2.251
O 0.207 1.311 1.940
C -1.563 -0.041 -0.253
F 0.228 -0.351 -4.633
F -1.911 -0.574 -4.554
H 3.201 1.353 2.468
C 1.411 0.818 2.202
H -2.287 1.078 -1.936
H 0.549 3.368 1.941
H 0.683 2.568 0.354
C 0.144 2.593 1.299
C -0.693 -1.033 0.200
C -0.653 -1.417 1.659
O 1.182 -2.763 2.327
H 0.731 -1.838 -2.778
H 2.669 -0.776 2.665
H -0.911 2.764 1.118
F -1.019 1.336 -4.134
H 0.804 -2.453 -0.387

**FCC1=C[C@@H]2C=CC[C@H]1C2, C9H11F**

Rotational constants (GHz): 2.588, 1.029, 0.946

21
FCC1=C[C@@H]2C=CC[C@H]1C2 C9H11F
C -0.708 -0.569 1.388
H 2.415 -1.758 0.722
H 1.265 -2.429 -1.313
H -0.965 -1.612 1.565
C 0.809 -0.325 1.399
C 1.444 -1.348 0.478
C -1.040 -0.094 -0.033
H -1.205 0.063 2.123
C -0.534 -1.149 -1.033
C 0.872 1.027 0.707
H 1.257 -0.340 2.390
H -0.471 -0.723 -2.040
C 0.810 -1.710 -0.642
F -1.670 2.796 -0.905
H -2.096 0.114 -0.192
C -0.404 2.241 -1.093
H -1.258 -1.966 -1.099
C -0.173 1.150 -0.118
H -0.375 1.875 -2.121
H 0.329 3.037 -0.974
H 1.698 1.720 0.790